# Bonds broken and formed, computed (gas phase, 298.15 K, bond dissociation enthalpies in kJ/mol, from a machine-learned potential, ±2 kJ/mol)

OCCC=CCc1ccccc1 + CCl -> CC(C=CCc1ccccc1)CO + Cl
Broken: C-H in OCCC=CCc1ccccc1 367.4, C-Cl in CCl 349.7
Formed: C-C in CC(C=CCc1ccccc1)CO 324.9, H-Cl in Cl 431.1
ΔH = 717.1 - 756.0 = -38.9 kJ/mol